# Electron affinities of radicals, calculated (isolated molecules, 298.15 K, ±0.6 kcal/mol)

{"radical": "COC(=O)[C]1CCCCC1(O)B(O)O", "anion": "COC(=O)[C-]1CCCCC1(O)B(O)O", "electron_affinity_kcal_per_mol": 50.3}
{"radical": "[CH2]C(=O)Oc1ccc(ON=O)cc1", "anion": "[CH2-]C(=O)Oc1ccc(ON=O)cc1", "electron_affinity_kcal_per_mol": 54.8}
{"radical": "COC(=O)C1CCCCC1([O])B(O)O", "anion": "COC(=O)C1CCCCC1([O-])B(O)O", "electron_affinity_kcal_per_mol": 61.3}
{"radical": "CN(C)C1=N[N]N=N1", "anion": "CN(C)c1nn[n-]n1", "electron_affinity_kcal_per_mol": 69.0}
{"radical": "N#Cc1cc(-c2ccccc2)ccc1[S]", "anion": "N#Cc1cc(-c2ccccc2)ccc1[S-]", "electron_affinity_kcal_per_mol": 69.5}
{"radical": "COC(=O)C1CCCCC1(O)B([O])O", "anion": "COC(=O)C1CCCCC1(O)B([O-])O", "electron_affinity_kcal_per_mol": 80.2}